Calculated reaction thermochemistry (isolated molecules, 298.15 K, ±4 kJ/mol)

| reaction | type | reaction enthalpy (kJ/mol) | ΔG (kJ/mol) |
| --- | --- | --- | --- |
| O=C(O)N(Oc1ccccc1)OC(F)(F)F + methylamine, CN ⇌ CNC(=O)N(Oc1ccccc1)OC(F)(F)F + water, O | condensation of the acid with methylamine | -50.9 | -47.4 |
| O=C(O)N(Oc1ccccc1)OC(F)(F)F + chlorine, ClCl ⇌ O=C(O)N(Oc1ccccc1Cl)OC(F)(F)F + hydrogen chloride, Cl | chlorination of the aromatic ring | -111.7 | -108.4 |
| O=C(O)N(Oc1ccccc1)OC(F)(F)F + nitric acid, O[N+](=O)[O-] ⇌ O=C(O)N(Oc1cccc([N+](=O)[O-])c1)OC(F)(F)F + water, O | nitration of the aromatic ring with nitric acid | -123.1 | -115.7 |
| O=C(O)N(Oc1ccccc1)OC(F)(F)F + water, O ⇌ FC(F)(F)ONOc1ccccc1 + O=C(O)O | hydrolysis of the C(=O)-N bond | -29.8 | -34.6 |
| O=C(O)N(Oc1ccccc1)OC(F)(F)F + methanol, CO ⇌ COC(=O)N(Oc1ccccc1)OC(F)(F)F + water, O | esterification with methanol | -23.8 | -19.0 |
| O=C(O)N(Oc1ccccc1)OC(F)(F)F + chlorine, ClCl ⇌ O=C(O)N(Oc1cccc(Cl)c1)OC(F)(F)F + hydrogen chloride, Cl | chlorination of the aromatic ring | -120.3 | -117.1 |
| O=C(O)N(Oc1ccccc1)OC(F)(F)F + nitric acid, O[N+](=O)[O-] ⇌ O=C(O)N(Oc1ccccc1[N+](=O)[O-])OC(F)(F)F + water, O | nitration of the aromatic ring with nitric acid | -107.8 | -98.0 |
| O=C(O)N(Oc1ccccc1)[N+](=O)[O-] + water, O ⇌ O=C(O)O + O=[N+]([O-])NOc1ccccc1 | hydrolysis of the C(=O)-N bond | -40.3 | -46.3 |
| O=C(O)N(Oc1ccccc1)[N+](=O)[O-] + methanol, CO ⇌ COC(=O)N(Oc1ccccc1)[N+](=O)[O-] + water, O | esterification with methanol | -17.5 | -14.3 |
| O=C(O)N(Oc1ccccc1)[N+](=O)[O-] + methylamine, CN ⇌ CNC(=O)N(Oc1ccccc1)[N+](=O)[O-] + water, O | condensation of the acid with methylamine | -45.0 | -43.7 |
| O=C(O)N(Oc1ccccc1)[N+](=O)[O-] + chlorine, ClCl ⇌ O=C(O)N(Oc1ccc(Cl)cc1)[N+](=O)[O-] + hydrogen chloride, Cl | chlorination of the aromatic ring | -118.6 | -116.4 |
| O=C(O)N(Oc1ccccc1)[N+](=O)[O-] + chlorine, ClCl ⇌ O=C(O)N(Oc1cccc(Cl)c1)[N+](=O)[O-] + hydrogen chloride, Cl | chlorination of the aromatic ring | -119.5 | -116.8 |
| O=C(O)N(Oc1ccccc1)[N+](=O)[O-] + nitric acid, O[N+](=O)[O-] ⇌ O=C(O)N(Oc1cccc([N+](=O)[O-])c1)[N+](=O)[O-] + water, O | nitration of the aromatic ring with nitric acid | -121.0 | -114.3 |
| O=C(O)N(Oc1ccccc1)[N+](=O)[O-] + nitric acid, O[N+](=O)[O-] ⇌ O=C(O)N(Oc1ccc([N+](=O)[O-])cc1)[N+](=O)[O-] + water, O | nitration of the aromatic ring with nitric acid | -122.9 | -116.7 |
| O=C(O)N(S)C1CCC1 + water, O ⇌ O=C(O)O + SNC1CCC1 | hydrolysis of the C(=O)-N bond | 15.3 | 11.3 |
| O=C(O)N(S)C1CCC1 + chlorine, ClCl ⇌ O=C(O)N(S)C1(Cl)CCC1 + hydrogen chloride, Cl | chlorination of a saturated carbon | -130.8 | -126.7 |
| O=C(O)N(S)C1CCC1 + hydrogen, [H][H] ⇌ CCCCN(S)C(=O)O | opening of the four-membered ring with hydrogen | -134.0 | -103.3 |
| O=C(O)N(S)C1CCC1 + methylamine, CN ⇌ CNC(=O)N(S)C1CCC1 + water, O | condensation of the acid with methylamine | -30.4 | -27.8 |
| O=C(O)N(S)C1CCC1 + hydrogen, [H][H] ⇌ CCC(C)N(S)C(=O)O | opening of the four-membered ring with hydrogen | -145.1 | -114.1 |
| O=C(O)N(S)C1CCC1 + methanol, CO ⇌ COC(=O)N(S)C1CCC1 + water, O | esterification with methanol | -12.4 | -8.2 |
| O=C(O)N(S)C1CCC1 + chlorine, ClCl ⇌ O=C(O)N(S)C1CCC1Cl + hydrogen chloride, Cl | chlorination of a saturated carbon | -126.1 | -122.2 |
| O=C(O)N(S)c1ccc([N+](=O)[O-])cc1 + chlorine, ClCl ⇌ O=C(O)N(S)c1ccc([N+](=O)[O-])c(Cl)c1 + hydrogen chloride, Cl | chlorination of the aromatic ring | -84.4 | -80.5 |
| O=C(O)N(S)c1ccc([N+](=O)[O-])cc1 + water, O ⇌ O=C(O)O + O=[N+]([O-])c1ccc(NS)cc1 | hydrolysis of the C(=O)-N bond | -11.9 | -16.5 |
| O=C(O)N(S)c1ccc([N+](=O)[O-])cc1 + 3 hydrogen, [H][H] ⇌ Nc1ccc(N(S)C(=O)O)cc1 + 2 water, O | reduction of the nitro group with hydrogen | -458.8 | -447.1 |
| O=C(O)N(S)c1ccc([N+](=O)[O-])cc1 + nitric acid, O[N+](=O)[O-] ⇌ O=C(O)N(S)c1ccc([N+](=O)[O-])c([N+](=O)[O-])c1 + water, O | nitration of the aromatic ring with nitric acid | -74.4 | -67.7 |
| O=C(O)N(S)c1ccc([N+](=O)[O-])cc1 + methanol, CO ⇌ COC(=O)N(S)c1ccc([N+](=O)[O-])cc1 + water, O | esterification with methanol | -20.9 | -15.2 |
| O=C(O)N(S)c1ccc([N+](=O)[O-])cc1 + chlorine, ClCl ⇌ O=C(O)N(S)c1ccc([N+](=O)[O-])cc1Cl + hydrogen chloride, Cl | chlorination of the aromatic ring | -116.0 | -112.8 |
| O=C(O)N(S)c1ccc([N+](=O)[O-])cc1 + methylamine, CN ⇌ CNC(=O)N(S)c1ccc([N+](=O)[O-])cc1 + water, O | condensation of the acid with methylamine | -38.1 | -34.7 |
| O=C(O)N(S)c1ccc([N+](=O)[O-])cc1 + nitric acid, O[N+](=O)[O-] ⇌ O=C(O)N(S)c1ccc([N+](=O)[O-])cc1[N+](=O)[O-] + water, O | nitration of the aromatic ring with nitric acid | -100.0 | -91.4 |